Geometry and vibrations (computed, isolated molecules, Å, at the energy minimum)

**CC[Si](C)(C)N1C[C@H](C(=O)O)[C@@H]2OCCCC[C@H]21, C13H25NO3Si**

Vibrational wavenumbers, cm⁻¹: 29, 42, 62, 70, 83, 101, 119, 132, 138, 149, 158, 178, 192, 202, 226, 233, 251, 270, 320, 325, 340, 348, 369, 404, 416, 446, 480, 531, 563, 592, 623, 644, 657, 685, 704, 749, 775, 789, 796, 800, 833, 835, 846, 857, 878, 887, 924, 962, 975, 984, 993, 1012, 1019, 1040, 1047, 1078, 1093, 1116, 1129, 1148, 1178, 1186, 1210, 1240, 1253, 1257, 1266, 1274, 1275, 1277, 1286, 1291, 1313, 1323, 1343, 1354, 1370, 1382, 1391, 1399, 1400, 1409, 1424, 1430, 1455, 1461, 1461, 1468, 1474, 1477, 1484, 1490, 1500, 1512, 1520, 1522, 1524, 1823, 2972, 2976, 3011, 3013, 3017, 3020, 3021, 3026, 3027, 3034, 3038, 3050, 3076, 3078, 3082, 3086, 3099, 3100, 3106, 3107, 3109, 3112, 3122, 3125, 3481
Zero-point energy: 234.8 kcal/mol
Entropy at 298.15 K (vibrations below 60 cm^-1 counted as 60): 609.0 J/(mol K)
Rotational constants (GHz): 0.501, 0.334, 0.236

43
CC[Si](C)(C)N1C[C@H](C(=O)O)[C@@H]2OCCCC[C@H]21
O 0.0454 3.1461 1.5872
C -0.0288 1.2484 -1.5140
H 0.2423 -2.9522 -1.8975
C -0.7242 2.1749 -0.5244
H 1.9173 -3.0433 -2.4434
N 0.2978 0.0818 -0.6979
C -3.3767 -0.4366 1.7803
C 3.7013 0.8970 -0.8174
H 0.8658 1.7120 -1.9222
H -3.3408 1.3613 2.9684
O 1.3204 3.3744 -0.2052
C -1.5344 -1.3633 0.2226
C -1.5895 1.1583 0.2201
C 1.0866 -2.3605 -2.2537
C -2.4626 -1.6043 1.4083
C -0.6996 -0.0919 0.3579
H -0.8066 2.7119 1.7911
H -0.2141 -0.0853 1.3430
Si 1.5807 -1.0285 -1.0326
H 2.3066 -1.0626 1.3366
H -1.3395 2.9276 -1.0200
H -3.0755 -2.4827 1.2018
C -2.6536 0.7641 2.3728
H 2.7097 0.4009 -2.6813
H -0.8737 -2.2247 0.1165
H 0.8000 -1.9179 -3.2100
H 1.2589 -2.4433 1.0016
H -4.0745 -0.7821 2.5454
H -2.1090 -1.2943 -0.7062
H -0.7097 1.0117 -2.3414
C 0.3196 2.9377 0.2969
H -2.4254 0.9069 -0.4403
H 3.7499 -0.8594 -2.0867
C 3.0284 -0.1016 -1.7629
H 4.5644 1.3690 -1.2864
C 2.0551 -1.8197 0.5925
H -1.8492 0.4184 3.0293
O -2.1159 1.6929 1.4247
H -1.8580 -1.8508 2.2865
H 3.0158 1.6879 -0.5170
H 4.0527 0.4008 0.0880
H -3.9875 -0.1205 0.9316
H 2.9302 -2.4582 0.4575

**CC[Si](C)(C)Oc1cccc(N(C)C)c1N, C12H22N2OSi**

Vibrational wavenumbers, cm⁻¹: 21, 34, 62, 82, 93, 122, 134, 146, 155, 168, 189, 194, 205, 221, 222, 262, 269, 298, 308, 320, 331, 364, 394, 404, 459, 486, 528, 557, 570, 607, 635, 658, 670, 694, 709, 721, 749, 763, 771, 800, 812, 851, 855, 865, 889, 946, 959, 979, 984, 1021, 1045, 1077, 1096, 1124, 1164, 1179, 1188, 1221, 1252, 1267, 1278, 1289, 1291, 1294, 1305, 1352, 1368, 1421, 1444, 1450, 1460, 1461, 1467, 1470, 1474, 1493, 1503, 1510, 1512, 1515, 1518, 1525, 1534, 1605, 1645, 1655, 2965, 2974, 3016, 3028, 3030, 3031, 3058, 3080, 3081, 3101, 3108, 3109, 3113, 3117, 3119, 3133, 3138, 3189, 3203, 3214, 3520, 3634
Zero-point energy: 204.4 kcal/mol
Entropy at 298.15 K (vibrations below 60 cm^-1 counted as 60): 587.7 J/(mol K)
Rotational constants (GHz): 0.891, 0.287, 0.255

38
CC[Si](C)(C)Oc1cccc(N(C)C)c1N
C -2.2138 1.7009 0.1808
H 1.5663 0.5478 4.2851
H 4.0660 -1.2319 2.3544
C 1.4913 0.7162 3.2113
C 0.3569 -0.7331 -0.6894
H 3.3151 0.3512 -1.9145
Si -2.0165 -0.2694 -1.8783
C 0.6575 -0.7567 0.6746
C 1.3076 -0.3406 -1.6230
H -2.5689 0.0424 -4.2598
C 1.9259 -0.3370 1.1060
H -1.5556 1.0968 0.8058
H 0.1103 -1.5618 2.4204
H -2.5871 2.1009 -1.9198
H -4.4681 -0.5449 -1.9266
H 1.0583 -0.3648 -2.6745
H -0.9949 -1.7748 1.1705
H 3.8573 0.3665 0.4877
H -3.2393 1.4118 0.4135
H -2.0927 2.7430 0.4751
C 2.5694 0.0504 -1.1930
C -1.9074 1.5005 -1.3070
H 0.4408 0.7409 2.9327
H -1.6111 -1.4199 -4.0261
C -3.6383 -1.0587 -1.4384
C 2.8748 0.0575 0.1640
H 4.1048 0.5141 2.6850
H -3.8091 -1.0283 -0.3620
N -0.3104 -1.1653 1.5914
H 1.9422 1.6891 2.9761
H -0.9007 1.8650 -1.5329
H 3.6295 -0.6188 3.9559
O -0.8877 -1.1761 -1.0520
C 3.5692 -0.4237 2.8863
N 2.1703 -0.3700 2.5071
H -3.6586 -2.1023 -1.7544
H -0.8293 0.1637 -4.0180
C -1.7236 -0.3809 -3.7139

**CC[Si](C)(C)c1cc(NC(=O)Nc2c[nH]cn2)nn1CNC, C13H23N7OSi**

Vibrational wavenumbers, cm⁻¹: 12, 25, 43, 45, 50, 64, 69, 85, 96, 103, 115, 137, 148, 159, 166, 181, 183, 203, 206, 213, 226, 246, 255, 318, 339, 342, 356, 380, 384, 440, 446, 477, 501, 540, 618, 626, 642, 647, 658, 674, 687, 697, 700, 707, 714, 748, 762, 767, 785, 793, 817, 824, 827, 841, 860, 863, 947, 957, 976, 983, 994, 1019, 1042, 1047, 1082, 1092, 1109, 1144, 1148, 1170, 1180, 1186, 1238, 1266, 1267, 1268, 1281, 1284, 1291, 1330, 1351, 1357, 1372, 1392, 1415, 1423, 1456, 1457, 1462, 1464, 1468, 1477, 1483, 1484, 1490, 1503, 1509, 1514, 1518, 1518, 1525, 1544, 1588, 1618, 1640, 1755, 2996, 3019, 3022, 3027, 3029, 3029, 3080, 3086, 3091, 3102, 3104, 3106, 3109, 3115, 3126, 3133, 3252, 3267, 3323, 3494, 3540, 3658, 3690
Zero-point energy: 233.4 kcal/mol
Entropy at 298.15 K (vibrations below 60 cm^-1 counted as 60): 703.4 J/(mol K)
Rotational constants (GHz): 0.535, 0.118, 0.107

45
CC[Si](C)(C)c1cc(NC(=O)Nc2c[nH]cn2)nn1CNC
N -2.0678 -1.0321 1.5755
H 1.9399 -1.3704 -1.6103
H 2.5101 -3.8964 -0.0139
H -0.4699 7.1395 1.4072
H 1.4127 -5.2024 -0.4669
H -0.9661 0.6926 2.2068
C -2.8671 -0.2642 0.6275
C 1.4365 5.8341 -0.8615
H -0.6656 -3.6683 -2.6360
N 0.0710 -0.3540 0.8202
C 1.9179 2.8926 -1.3252
C 1.3220 0.5440 -0.6426
C -1.4626 -3.1909 -2.0645
H -2.3113 -0.1645 -0.3037
H 0.9423 -3.4228 2.6424
H -0.3958 -0.8927 2.7835
N 1.1129 3.4018 -0.3613
H -0.0210 -4.8184 2.1666
C 1.3770 -0.8462 -0.8574
C 0.9174 4.7650 -0.1815
H 1.6709 -3.8499 -1.5638
N 0.0784 5.1686 0.8242
N 0.5285 0.8418 0.3786
H 1.0465 7.8906 -0.4728
H -2.2704 -3.1802 -0.0526
C 0.0499 -3.7313 2.0960
C -0.8431 -0.3619 1.9429
H 0.6253 2.7697 0.2625
H -1.5919 -4.7217 -0.5401
C 1.5674 -4.1229 -0.5130
H -2.5996 -1.2265 2.4131
H -3.1125 0.7420 0.9843
H -0.8252 -3.3080 2.5873
C -1.4453 -3.6383 -0.6006
H 2.5817 1.1880 -2.1254
H -1.3208 -2.1129 -2.1480
H -3.7884 -0.8015 0.4155
C 0.5502 -1.4062 0.1085
C 0.0831 6.4813 0.7609
O 2.5557 3.5663 -2.1184
N 1.9947 1.5081 -1.3764
Si 0.1414 -3.2290 0.3008
N 0.8817 6.9319 -0.2328
H -2.4063 -3.4411 -2.5484
H 2.1157 5.8968 -1.6870

**CC[Si](C)(C)c1cc2cncnc2cn1, C11H15N3Si**

Vibrational wavenumbers, cm⁻¹: 27, 40, 68, 90, 121, 148, 154, 165, 170, 175, 198, 226, 248, 270, 333, 351, 396, 406, 478, 509, 521, 606, 645, 662, 670, 693, 700, 711, 758, 792, 808, 817, 832, 862, 878, 887, 947, 962, 965, 977, 985, 1007, 1044, 1083, 1118, 1184, 1259, 1268, 1272, 1282, 1287, 1292, 1345, 1352, 1376, 1415, 1432, 1451, 1453, 1462, 1464, 1469, 1475, 1479, 1508, 1516, 1596, 1612, 1652, 3022, 3026, 3030, 3031, 3068, 3102, 3105, 3108, 3110, 3112, 3120, 3154, 3170, 3172, 3196
Zero-point energy: 151.4 kcal/mol
Entropy at 298.15 K (vibrations below 60 cm^-1 counted as 60): 527.0 J/(mol K)
Rotational constants (GHz): 1.149, 0.294, 0.282

30
CC[Si](C)(C)c1cc2cncnc2cn1
Si -0.2273 1.8473 0.1144
H 0.2408 -5.7271 -1.7025
H -2.6033 1.6422 0.8124
C -1.3509 -3.4449 -0.0644
H -1.8277 3.0191 1.5863
C -0.6012 -2.2995 -0.4239
N 0.7868 -3.7588 -1.7591
N -1.0591 -4.6431 -0.5091
H -0.5018 3.9371 -1.1820
C 0.4776 -2.5202 -1.2912
H -1.4600 2.6328 -1.8871
C -0.8512 -0.9815 0.0196
H 1.2991 3.4011 1.2353
H -1.5259 1.3925 2.1890
H 1.7968 0.4430 1.9213
C -1.6793 1.9814 1.2835
C 0.0132 -4.7320 -1.3458
C 1.3645 2.3446 0.9588
H 2.6543 1.8033 2.6326
H 2.1636 2.2703 0.2168
H -1.6784 -0.7902 0.6925
N 1.0218 -0.1812 -1.2587
C -0.0402 0.0455 -0.4044
C 1.2607 -1.3990 -1.6755
H 0.2861 2.6801 -2.1418
H 2.0981 -1.5579 -2.3444
C -0.5055 2.8716 -1.4169
H 0.9409 1.5794 2.9557
H -2.2017 -3.3532 0.6023
C 1.7090 1.4973 2.1860